**Geometry and vibrations (calculated, gas phase, Å, at the energy minimum)**

C[C@H]1CCC[C@H]1S(=O)(=O)[C@@]1(OC(F)(F)F)CCCN1/C=N/O, C12H19F3N2O4S:

41
C12H19F3N2O4S
O -0.213 -2.127 -1.172
N -2.235 -0.724 0.678
H -1.242 -0.851 2.533
H -2.634 -1.566 -1.910
C 2.591 0.739 1.160
H 1.547 1.852 -0.351
F -0.802 2.823 1.985
S 0.230 -1.152 -0.215
C 3.428 1.145 -1.186
H -3.776 -0.231 -2.160
H -3.939 -1.786 0.100
C -3.477 -0.818 -0.078
N -3.263 -1.333 2.629
H 2.814 -1.904 -0.474
H 2.496 -1.775 -2.194
F -2.601 2.087 1.052
H 4.682 -0.555 -0.674
C 3.940 -0.285 -1.423
C 2.699 -1.198 -1.296
C -1.218 -0.019 -0.005
C 2.192 0.977 -0.292
F -1.079 3.035 -0.132
H 3.176 1.590 1.510
C -2.195 -0.967 2.033
H 4.414 -0.385 -2.396
C -1.283 2.223 0.913
H 3.132 1.597 -2.135
H -4.175 -0.040 0.242
O 0.636 -1.575 1.094
H 3.201 -0.157 1.267
H -1.109 0.292 -2.165
H 1.725 0.624 1.804
H -3.829 -1.829 4.335
O -2.977 -1.553 3.993
C 1.538 -0.224 -0.996
H -2.199 1.378 -1.310
C -2.997 -0.622 -1.510
O -0.638 1.049 0.771
H 4.174 1.794 -0.730
H 1.100 0.114 -1.938
C -1.833 0.356 -1.357

Frequencies (harmonic, cm-1): 29, 37, 50, 57, 59, 87, 96, 114, 136, 145, 166, 171, 185, 208, 213, 229, 244, 249, 277, 286, 296, 310, 327, 335, 346, 396, 411, 423, 452, 522, 536, 562, 593, 613, 625, 633, 644, 676, 726, 764, 784, 801, 828, 854, 891, 892, 904, 908, 940, 952, 956, 968, 986, 995, 1013, 1023, 1045, 1048, 1052, 1103, 1117, 1137, 1144, 1177, 1198, 1204, 1220, 1222, 1227, 1245, 1251, 1259, 1284, 1288, 1299, 1301, 1307, 1310, 1327, 1338, 1340, 1362, 1366, 1372, 1375, 1387, 1396, 1428, 1473, 1491, 1493, 1495, 1504, 1507, 1512, 1524, 1535, 1700, 3030, 3042, 3047, 3060, 3070, 3080, 3088, 3090, 3099, 3100, 3116, 3117, 3123, 3139, 3141, 3154, 3155, 3192, 3856
Zero-point energy: 204.4 kcal/mol
Entropy at 298.15 K (vibrations below 60 cm^-1 counted as 60): 643.9 J/(mol K)
Rotational constants (GHz): 0.382, 0.214, 0.189

C[C@H]1CCC[C@@H]1S(=O)(=O)[C@]1(OC(F)(F)F)CCCN1/C=N/O, C12H19F3N2O4S:

41
C12H19F3N2O4S
H 3.759 0.012 1.387
O 1.910 2.049 4.427
H 0.511 1.492 2.594
C -1.828 -3.114 -1.272
H 1.573 -0.285 -1.866
C -3.134 -2.337 -1.196
H 2.015 -1.259 -0.442
C 3.309 0.448 -0.710
H 3.333 1.349 -1.321
H 3.885 1.726 0.984
C -3.735 0.051 -0.468
N 2.493 1.640 3.208
H -3.433 -2.005 -2.195
C 0.594 2.934 -0.429
H -1.625 -3.589 -0.310
C 3.342 0.808 0.768
C 1.960 -0.252 -0.852
H -3.426 0.878 0.168
H 2.681 2.199 4.977
H 0.205 -2.314 -1.205
N 1.925 0.986 1.098
F 1.864 3.354 -0.420
H -4.743 -0.247 -0.179
O 0.480 1.639 -0.772
S -0.393 -0.362 0.679
H -1.820 -3.886 -2.039
C -0.789 -2.021 -1.531
H -3.770 0.400 -1.501
H -2.756 -1.447 0.706
C 1.067 0.580 0.061
H -1.317 0.119 -1.393
C -2.780 -1.121 -0.338
H -3.959 -2.906 -0.770
O 0.130 -1.554 1.282
C 1.564 1.395 2.367
F 0.077 3.217 0.761
F -0.058 3.639 -1.343
H 4.139 -0.191 -0.999
C -1.328 -0.783 -0.782
H -0.740 -1.790 -2.595
O -1.185 0.545 1.460

Frequencies (harmonic, cm-1): 24, 34, 47, 52, 59, 75, 90, 99, 136, 164, 182, 186, 195, 204, 214, 242, 248, 259, 275, 301, 307, 316, 332, 340, 383, 392, 408, 426, 460, 499, 528, 538, 547, 597, 609, 622, 635, 665, 704, 717, 787, 826, 863, 868, 894, 904, 910, 934, 939, 954, 967, 976, 986, 1002, 1005, 1012, 1038, 1050, 1094, 1109, 1116, 1126, 1148, 1174, 1188, 1200, 1207, 1222, 1225, 1241, 1264, 1266, 1272, 1281, 1294, 1294, 1316, 1319, 1331, 1343, 1354, 1356, 1363, 1368, 1373, 1390, 1399, 1417, 1473, 1484, 1491, 1496, 1501, 1506, 1512, 1514, 1532, 1698, 3025, 3032, 3041, 3051, 3054, 3060, 3078, 3083, 3095, 3102, 3107, 3113, 3115, 3132, 3139, 3140, 3152, 3209, 3856
Zero-point energy: 204.2 kcal/mol
Entropy at 298.15 K (vibrations below 60 cm^-1 counted as 60): 643.3 J/(mol K)
Rotational constants (GHz): 0.399, 0.199, 0.186

C[C@H]1CCC[C@H]1[Si](C)(C)C, C9H20Si:

30
C9H20Si
H -0.640 0.184 -1.625
H -1.876 2.556 1.125
H 3.123 -0.857 1.178
H 0.097 2.342 -0.989
H -3.038 0.751 -0.993
H 1.591 -0.749 2.042
C -0.332 1.742 -0.187
H -2.245 -0.755 2.224
H -2.166 2.896 -0.566
C -2.612 0.836 0.008
C 2.372 0.004 -1.807
H 1.917 -0.152 -2.787
C -1.592 -0.290 0.214
H 1.953 -3.028 -0.685
H -0.880 0.358 2.166
H -1.949 -1.224 -0.226
C 2.150 -0.361 1.191
H -3.436 0.792 0.721
H 2.328 0.701 1.363
C -1.798 2.137 0.122
H 0.378 -2.911 0.097
H 3.344 -0.491 -1.809
H 0.291 1.906 0.694
H -0.633 -1.357 1.851
H 0.515 -2.682 -1.644
Si 1.276 -0.653 -0.439
H 2.546 1.075 -1.687
C -1.319 -0.524 1.697
C -0.372 0.245 -0.561
C 1.005 -2.488 -0.688

Frequencies (harmonic, cm-1): 46, 70, 106, 123, 139, 156, 164, 174, 200, 205, 210, 239, 261, 307, 352, 403, 553, 634, 657, 676, 695, 699, 726, 761, 780, 788, 848, 854, 861, 866, 901, 915, 938, 985, 1004, 1039, 1052, 1091, 1124, 1182, 1221, 1249, 1260, 1284, 1287, 1288, 1294, 1306, 1320, 1334, 1354, 1380, 1416, 1458, 1460, 1462, 1470, 1471, 1478, 1491, 1495, 1507, 1513, 1521, 2974, 3024, 3024, 3029, 3030, 3038, 3043, 3051, 3062, 3082, 3090, 3103, 3104, 3106, 3106, 3107, 3108, 3109, 3112, 3125
Zero-point energy: 169.4 kcal/mol
Entropy at 298.15 K (vibrations below 60 cm^-1 counted as 60): 481.8 J/(mol K)
Rotational constants (GHz): 1.681, 0.775, 0.695

C[C@H]1CCC[C@]2(C)O[C@H](C#N)[C@H]12, C10H15NO:

27
C10H15NO
C -0.743 0.387 0.004
H -0.266 -1.036 -1.526
C -0.589 0.853 -2.454
H -0.004 0.486 3.409
H -1.669 0.740 -2.547
C 1.471 0.100 -1.182
H 1.778 1.131 -0.973
C -0.350 0.926 2.474
H 2.004 0.612 1.516
N -2.736 -2.364 -1.232
C 1.951 -0.823 -0.069
H 1.672 -1.018 2.080
C -0.015 0.005 1.319
H 3.038 -0.893 -0.059
C -1.782 -0.644 0.498
H 1.565 -1.829 -0.247
H -2.626 -0.193 1.026
H 1.920 -0.179 -2.136
H -1.424 1.093 2.550
H -0.139 0.556 -3.401
C 1.464 -0.308 1.277
H -0.371 1.910 -2.291
H 0.139 1.891 2.341
O -0.834 -1.211 1.414
H -1.101 1.416 -0.026
C -0.045 0.012 -1.308
C -2.309 -1.619 -0.457

Frequencies (harmonic, cm-1): 51, 107, 124, 171, 246, 249, 260, 262, 280, 334, 355, 396, 428, 430, 480, 521, 558, 586, 687, 776, 831, 860, 888, 909, 921, 945, 971, 1003, 1010, 1035, 1046, 1072, 1078, 1110, 1149, 1172, 1183, 1212, 1240, 1260, 1267, 1298, 1309, 1321, 1346, 1378, 1390, 1397, 1404, 1413, 1416, 1420, 1470, 1494, 1495, 1499, 1503, 1504, 1507, 2289, 3006, 3026, 3028, 3035, 3037, 3042, 3043, 3074, 3075, 3078, 3093, 3102, 3113, 3118, 3121
Zero-point energy: 147.7 kcal/mol
Entropy at 298.15 K (vibrations below 60 cm^-1 counted as 60): 432.3 J/(mol K)
Rotational constants (GHz): 1.149, 0.939, 0.688

C[C@H]1CCC[C@]2(C)O[C@@H](C#N)[C@H]12, C10H15NO:

27
C10H15NO
H 2.860 0.859 0.348
H 2.629 1.148 2.073
H -0.131 -1.951 1.603
C -1.237 1.722 0.592
H -0.412 -1.877 -2.290
H 0.722 2.239 -0.147
H 0.398 0.104 1.977
H 0.532 2.488 1.582
C 2.367 0.487 1.248
C -1.567 0.947 -0.674
H -1.668 1.221 1.462
H -0.250 -0.202 -2.837
H -2.638 0.754 -0.762
O -1.468 -1.401 0.082
H -1.856 -0.909 -2.608
C 0.273 1.818 0.760
C -0.177 -1.841 0.519
H -1.687 2.714 0.538
C 0.233 -3.113 -0.094
C 0.496 -0.575 -0.050
H -1.279 1.550 -1.539
C -0.856 -0.384 -0.785
C -0.839 -0.878 -2.217
C 0.860 0.441 1.043
N 0.586 -4.105 -0.573
H 1.339 -0.754 -0.716
H 2.771 -0.502 1.465

Frequencies (harmonic, cm-1): 56, 94, 134, 151, 239, 251, 253, 260, 291, 348, 352, 397, 426, 430, 464, 516, 563, 579, 671, 799, 837, 884, 890, 916, 942, 959, 974, 990, 1012, 1021, 1037, 1062, 1078, 1104, 1159, 1171, 1175, 1197, 1239, 1255, 1266, 1300, 1300, 1322, 1343, 1368, 1381, 1396, 1403, 1412, 1416, 1418, 1470, 1493, 1497, 1501, 1503, 1505, 1507, 2283, 3004, 3015, 3028, 3029, 3037, 3039, 3074, 3075, 3079, 3082, 3091, 3102, 3112, 3117, 3132
Zero-point energy: 147.6 kcal/mol
Entropy at 298.15 K (vibrations below 60 cm^-1 counted as 60): 434.2 J/(mol K)
Rotational constants (GHz): 1.374, 0.817, 0.609

C[C@H]1CCC[C@]2(O)CC[C@H]12, C9H16O:

26
C9H16O
H -0.614 0.870 -2.031
H -1.630 1.556 2.077
H 2.550 -0.493 -0.669
H -1.078 -0.710 1.482
H 0.868 -2.953 -0.622
C 1.192 1.191 -0.925
C -0.971 1.855 1.262
C -1.126 0.914 0.069
H 0.051 1.841 1.643
H -1.971 -2.274 -0.173
H 1.536 1.716 -0.033
C -0.306 1.406 -1.129
H -1.032 -1.507 -1.467
H 1.745 1.605 -1.769
C 1.485 -0.298 -0.797
C -1.054 -1.739 -0.403
C 0.279 -2.361 0.076
H -0.525 2.461 -1.302
H 1.172 -0.795 -1.718
O 1.572 -0.706 1.520
H -2.182 0.904 -0.219
C -0.727 -0.501 0.465
H 0.133 -2.922 1.000
C 0.760 -0.928 0.384
H -1.217 2.881 0.987
H 1.090 -1.014 2.291

Frequencies (harmonic, cm-1): 108, 145, 212, 246, 283, 290, 321, 342, 384, 435, 453, 469, 511, 600, 660, 704, 793, 835, 846, 893, 906, 929, 952, 983, 998, 1022, 1036, 1067, 1076, 1081, 1114, 1133, 1170, 1188, 1196, 1206, 1233, 1244, 1264, 1284, 1314, 1345, 1351, 1367, 1376, 1389, 1400, 1413, 1429, 1479, 1486, 1491, 1502, 1507, 1510, 1517, 3006, 3011, 3025, 3032, 3038, 3047, 3053, 3069, 3074, 3088, 3096, 3105, 3114, 3115, 3134, 3827
Zero-point energy: 149.1 kcal/mol
Entropy at 298.15 K (vibrations below 60 cm^-1 counted as 60): 388.1 J/(mol K)
Rotational constants (GHz): 1.804, 1.244, 1.145